**Reaction energies (computed, gas phase, 298.15 K, from a machine-learned potential, ±0.8 kcal/mol)**

| reaction | type | reaction enthalpy (kcal/mol) |
| --- | --- | --- |
| Cc1cscc1C(F)(F)F + O[N+](=O)[O-] (nitric acid) = Cc1csc([N+](=O)[O-])c1C(F)(F)F + O (water) | nitration of the aromatic ring with nitric acid | -17.9 |
| C#Cc1cc(NN)c2c(Cl)c(NN)ccc2n1 + C (methane) = C#C (acetylene) + Cc1cc(NN)c2c(Cl)c(NN)ccc2n1 | exchange of groups with methane | 4.8 |